Computed isomers (gas phase, 298.15 K)

**C8H11F (±0.008 eV)**

isomer: enthalpy above the lowest of these (eV)
- C=C(C)/C=C/[C@@H]1C[C@@H]1F: 0.000
- C=C(C)/C=C/[C@@H]1C[C@H]1F: 0.005
- C=C(C)/C=C\[C@@H]1C[C@H]1F: 0.153
- C=C(C)/C=C\[C@@H]1C[C@@H]1F: 0.161

**C6H7NO2 (±0.008 eV)**

- COCC(=O)/C=C/C#N: 0.000
- COCC(=O)/C=C\C#N: 0.080

**C11H14N2S (±0.03 eV)**

- Cc1cc(N)c2nscc2c1C(C)C: 0.000
- c1nc2c(c3c1NCSC3)CCCC2: 0.104
- c1cc2c(cn1)S[C@@H]1NCCC[C@H]1C2: 0.211
- c1cc2c(c3c1CCNCN3)CCS2: 0.343
- C=Cc1cc2c(c(CN)n1)SCCC2: 0.546
- c1cc2c(nn1)[C@@H]1CCCC[C@@H]1SC2: 0.851
- C(=C\[C@@H]1CCNCS1)/c1cccnc1: 1.039
- C#C[C@@H]1C[C@@H]2[C@@H](C1)[C@@H](C#N)CS[C@H]2N: 1.980

**C8H6ClNO (±0.02 eV)**

- Oc1cc2cccc(Cl)c2[nH]1: 0.000
- Oc1ccc2c(Cl)c[nH]c2c1: 0.136
- Nc1cc2ccc(Cl)cc2o1: 0.262
- N#CCOc1cccc(Cl)c1: 1.057
- O=C=C(Cl)Cc1ccncc1: 1.575

**C8H6N4OS (±0.03 eV)**

- O=C(Nc1cnsn1)c1ccccn1: 0.000
- O=C(Nc1nnns1)c1ccccc1: 1.149
- O=C(Nc1ccccc1)c1nnns1: 1.310
- Oc1nsnc1/N=N/c1ccccc1: 1.667

**C11H11NO5 (±0.03 eV)**

- COC(=O)CC(=O)OC(=O)Cc1ccncc1: 0.000
- COC(=O)/C=C/c1ncccc1C(=O)OCO: 0.548

**C4H5NO (±0.013 eV)**

- CC(=O)CC#N: 0.000
- Oc1cc[nH]c1: 0.212
- C=C[C@@H](O)C#N: 0.880
- C=COCC#N: 1.178
- C#CC/C=N\O: 3.117
- C#C/C=[N+](/C)[O-]: 3.581

**C15H16S (±0.011 eV)**

- C#CC/C=C/S[C@@H](C=C)c1ccc(C)cc1: 0.000
- C#CC/C=C\S[C@@H](C=C)c1ccc(C)cc1: 0.005